Calculated geometry (isolated molecules, Å, at the energy minimum)

O=C(O)c1ccc2nc(CO)[nH]c2c1, C9H8N2O3:

Rotational constants (GHz): 2.062, 0.342, 0.294

22
O=C(O)c1ccc2nc(CO)[nH]c2c1 C9H8N2O3
O -1.7463 -3.7623 0.7545
C -1.2658 -3.0156 1.5722
O -1.2360 -3.3223 2.8869
C -0.6608 -1.7010 1.2653
C -0.1295 -0.8801 2.2796
C 0.4304 0.3503 1.9860
C 0.4549 0.7563 0.6508
N 0.9462 1.9225 0.0906
C 0.7163 1.7885 -1.1897
C 1.0687 2.7956 -2.2316
O 0.6367 2.2803 -3.4807
N 0.1076 0.6175 -1.5232
C -0.0790 -0.0797 -0.3490
C -0.6440 -1.3133 -0.0705
H -1.6543 -4.1887 2.9588
H -0.1669 -1.2280 3.3001
H 0.8379 0.9844 2.7592
H 2.1479 2.9585 -2.2151
H 0.5742 3.7386 -1.9919
H 0.8643 2.9076 -4.1670
H -0.1427 0.3559 -2.4599
H -1.0596 -1.9650 -0.8252

O=C(Nc1nn[nH]n1)c1ccncn1, C6H5N7O:

Rotational constants (GHz): 2.508, 0.334, 0.295

19
O=C(Nc1nn[nH]n1)c1ccncn1 C6H5N7O
O -1.5033 0.8130 0.8439
C -0.5461 0.3062 0.3055
N -0.2406 -1.0244 0.3037
C -0.9575 -2.0308 0.9068
N -0.5240 -3.3111 0.8199
N -1.3996 -4.0252 1.4795
N -2.2934 -3.1716 1.9212
N -2.0792 -1.8996 1.5985
C 0.4615 1.1266 -0.4578
C 0.3040 2.5001 -0.5391
C 1.2712 3.1856 -1.2596
N 2.2991 2.5692 -1.8480
C 2.3477 1.2465 -1.7026
N 1.4812 0.4866 -1.0344
H 0.5975 -1.2914 -0.1937
H -3.0878 -3.4605 2.4654
H -0.5326 2.9853 -0.0615
H 1.2271 4.2605 -1.3726
H 3.1748 0.7348 -2.1748

CC(C)CC=C=CCCl, C8H13Cl:

Rotational constants (GHz): 3.027, 0.421, 0.410

22
CC(C)CC=C=CCCl C8H13Cl
C -2.0915 0.6342 -0.3681
C -1.4846 -0.5883 -1.0428
C -1.7313 -0.5521 -2.5452
C 0.0176 -0.6922 -0.7629
C 0.3305 -0.9086 0.6918
C 1.0059 -0.0706 1.4343
C 1.7011 0.7683 2.1612
C 3.1826 0.6627 2.3049
Cl 3.9928 2.1347 1.6683
H -1.9309 0.6194 0.7089
H -3.1642 0.6864 -0.5533
H -1.6379 1.5462 -0.7617
H -1.9642 -1.4841 -0.6348
H -1.3187 -1.4325 -3.0380
H -2.7973 -0.5071 -2.7663
H -1.2620 0.3301 -2.9849
H 0.5164 0.2138 -1.1134
H 0.4246 -1.5292 -1.3365
H -0.0515 -1.8148 1.1527
H 1.2063 1.5741 2.6901
H 3.5742 -0.1820 1.7489
H 3.4821 0.5915 3.3466

O=C(/C=C\c1nnon1)OC(F)(F)F, C5H2F3N3O3:

Rotational constants (GHz): 1.924, 0.324, 0.300

16
O=C(/C=C\c1nnon1)OC(F)(F)F C5H2F3N3O3
O -0.4486 -1.1872 0.4564
C -0.1363 -0.6988 -0.5832
C 1.0368 0.1594 -0.8581
C 1.6101 0.9661 0.0399
C 1.1148 1.2645 1.3776
N -0.2173 1.3228 1.7540
N -0.2542 1.6650 2.9543
O 1.0668 1.8433 3.3953
N 1.8969 1.5956 2.3637
O -0.8129 -0.9046 -1.7725
C -1.9300 -1.7033 -1.7460
F -2.3935 -1.7374 -2.9810
F -2.8651 -1.2152 -0.9532
F -1.6433 -2.9358 -1.3662
H 1.4565 0.0816 -1.8500
H 2.5191 1.4840 -0.2311